One bond to hydrogen stretched or pressed, computed positions (Å) and forces (eV/Å, ±0.009). Atoms in the order of the SMILES, hydrogens last

molecule,bond,relaxed length (Å),length (Å),"force on H, away from its neighbour (eV/Å)",energy above the relaxed shape (eV)
COC(=O)OCCl,C6–H11,1.083,1.299,-4.125,0.548

## COC(=O)OCCl

12
positions, forces
C 0.541 -0.903 2.083 -0.007 -0.022 -0.036
O -0.368 -0.137 1.282 -0.010 0.020 -0.023
C 0.048 0.060 0.041 0.021 -0.010 0.039
O 1.066 -0.338 -0.449 0.039 -0.008 -0.017
O -0.883 0.812 -0.581 -0.132 0.123 -0.184
C -0.639 1.033 -1.944 -2.105 2.920 -0.907
Cl -1.229 -0.320 -2.932 0.009 0.118 0.071
H 0.719 -1.872 1.626 -0.003 0.016 0.008
H 0.050 -1.012 3.042 0.009 -0.003 0.018
H 1.483 -0.373 2.190 0.005 0.000 0.002
H -1.324 2.086 -2.273 2.230 -3.299 1.081
H 0.421 1.138 -2.141 -0.056 0.144 -0.051